# Computed enthalpies of isomers of C7H8FNS (isolated molecules, 298.15 K, ±0.5 kcal/mol)

isomer           relative enthalpy (kcal/mol)
FCNc1cccc(S)c1   0.0
N=C(CCF)c1cccs1  10.8
N=C(CF)Cc1cccs1  13.8